A relaxed molecule: computed positions (Å); atoms in no particular order

31
C14H13NO3
H 1.311 -3.758 -0.544
H 4.893 -0.946 2.290
C 0.610 -2.196 0.748
H 0.248 -0.595 2.121
C 3.305 -1.934 1.503
C 1.592 -3.013 0.190
C -0.819 -2.335 0.323
C 2.923 -2.888 0.557
H -1.497 -1.972 1.092
C -2.215 3.011 -0.211
C -2.594 4.380 -0.121
C 0.997 -1.246 1.690
O -1.085 -1.620 -0.906
O -1.468 0.243 0.300
H 2.608 -0.377 2.806
C -1.933 1.556 -2.377
C -2.790 4.806 -1.395
O -2.562 3.808 -2.274
H -1.977 2.331 0.582
H -2.704 4.969 0.772
H 3.671 -3.536 0.120
C -1.584 0.285 -2.097
H -1.436 -0.392 -2.925
H -1.055 -3.367 0.078
N 4.633 -1.847 1.924
C -2.207 2.696 -1.544
C 2.326 -1.115 2.067
C -1.382 -0.313 -0.771
H 5.304 -2.176 1.250
H -2.035 1.793 -3.430
H -3.080 5.750 -1.819

Bonds of each atom but hydrogen, with their lengths:
C3: C6 1.394, C7 1.497, C12 1.393
C5: C8 1.397, N25 1.396, C27 1.395
C6: H1 1.083, C3 1.394, C8 1.386
C7: C3 1.497, H9 1.088, O13 1.447, H24 1.087
C8: C5 1.397, C6 1.386, H21 1.082
C10: C11 1.423, H19 1.071, C26 1.370
C11: C10 1.423, C17 1.358, H20 1.075
C12: C3 1.393, H4 1.082, C27 1.388
O13: C7 1.447, C28 1.347
O14: C28 1.210
C16: C22 1.347, C26 1.438, H30 1.084
C17: C11 1.358, O18 1.349, H31 1.075
O18: C17 1.349, C26 1.377
C22: C16 1.347, H23 1.080, C28 1.469
N25: H2 1.007, C5 1.396, H29 1.006
C26: C10 1.370, C16 1.438, O18 1.377
C27: C5 1.395, C12 1.388, H15 1.082
C28: O13 1.347, O14 1.210, C22 1.469

Double bonds: O14=C28, C16=C22
Aromatic bonds: C3:C6, C3:C12, C5:C8, C5:C27, C6:C8, C10:C11, C10:C26, C11:C17, C12:C27, C17:O18, O18:C26

SMILES: Nc1ccc(COC(=O)/C=C\c2ccco2)cc1

Atoms in the order of the SMILES: N25, C5, C8, C6, C3, C7, O13, C28, O14, C22, C16, C26, C10, C11, C17, O18, C12, C27